**Isomers (computed, gas phase, 298.15 K)**

**C6H8F2O (±0.19 kcal/mol)**

| isomer | ΔH relative to the lowest isomer listed (kcal/mol) |
| --- | --- |
| OC/C=C/C=C/C(F)F | 0.0 |
| OC/C=C\C=C\C(F)F | 1.9 |
| OC/C=C/C=C\C(F)F | 1.9 |
| OC/C=C\C=C/C(F)F | 4.7 |

**C7H10FNO2 (±0.2 kcal/mol)**

| isomer | ΔH relative to the lowest isomer listed (kcal/mol) |
| --- | --- |
| CC(=O)C[C@@H]1C(=O)N[C@H]1CF | 0.0 |
| CC(=O)C[C@@H]1C(=O)N[C@@H]1CF | 1.9 |

**C17H25NO (±0.8 kcal/mol)**

| isomer | ΔH relative to the lowest isomer listed (kcal/mol) |
| --- | --- |
| CC(C)(C)[C@@H]1CCC[C@H](C(=O)Nc2ccccc2)C1 | 0.0 |
| CC(C)[C@@H]1CCCCC[C@H]1NC(=O)c1ccccc1 | 6.5 |
| c1ccc(CN[C@@H]2CCCCC[C@@H]3OCC[C@@H]32)cc1 | 37.3 |
| CN/C(=C/[C@@H]1CCCC[C@@H](CO)C1)c1ccccc1 | 37.7 |
| OC[C@@H](CC[C@@H]1CCCC[C@H]2C[C@@H]12)c1cccnc1 | 44.0 |

**C14H23F3N2O3 (±0.9 kcal/mol)**

| isomer | ΔH relative to the lowest isomer listed (kcal/mol) |
| --- | --- |
| CC(=O)N[C@@H]1CC[C@@H]2CCNC[C@@]2(OC(F)(F)F)[C@H](O)CC1 | 0.0 |
| CC(=O)N[C@@H]1COC[C@H](N(C)[C@@H]2CCC[C@H]2OC(F)(F)F)C1 | 10.8 |
| O[C@@H]([C@H]1CC[C@@H]2OCNC[C@@H]2N1)[C@H]1C[C@@H](C(F)(F)F)CCO1 | 14.4 |
| OCC[C@@H]1CC[C@@H]2NCC[C@]23CCO[C@@H]3[C@H](OC(F)(F)F)N1 | 24.0 |
| O/N=C\O[C@@]1(C(F)(F)F)CNC[C@@H](OCC2CCCCC2)C1 | 55.0 |

**C13H16N2O2S (±0.3 kcal/mol)**

| isomer | ΔH relative to the lowest isomer listed (kcal/mol) |
| --- | --- |
| O=C(Nc1ccc(/C=N/O)cc1)[C@@H]1CCCCS1 | 0.0 |
| O=C(Nc1ccc(/C=N\O)cc1)[C@@H]1CCCCS1 | 0.1 |

**C6H13NO2 (±0.4 kcal/mol)**

| isomer | ΔH relative to the lowest isomer listed (kcal/mol) |
| --- | --- |
| CC(C)CNCC(=O)O | 0.0 |
| CCCNCOC(C)=O | 3.1 |
| CCCNCC(=O)OC | 11.7 |
| CCCOC(=N)CCO | 16.4 |
| CC(=O)ONCC(C)C | 32.6 |